# Calculated reaction energies (isolated molecules, 298.15 K, ±0.03 eV)

reaction	heat of reaction (eV)	ΔG (eV)
CS(=O)(=O)c1cnsn1 + O[N+](=O)[O-] → CS(=O)(=O)c1nsnc1[N+](=O)[O-] + O	-0.765	-0.695
CS(=O)(=O)c1cnsn1 + ClCl → CS(=O)(=O)c1nsnc1Cl + Cl	-1.093	-1.062
CS(=O)(=O)c1cnsn1 + ClCl → O=S(=O)(CCl)c1cnsn1 + Cl	-1.000	-0.975
CS(=O)(=O)c1csnn1 + O[N+](=O)[O-] → CS(=O)(=O)c1nnsc1[N+](=O)[O-] + O	-0.605	-0.531
CS(=O)(=O)c1csnn1 + ClCl → CS(=O)(=O)c1nnsc1Cl + Cl	-0.931	-0.904
CS(=O)(=O)c1csnn1 + ClCl → O=S(=O)(CCl)c1csnn1 + Cl	-1.040	-1.015
CS(=O)(=O)c1ncon1 + ClCl → CS(=O)(=O)c1noc(Cl)n1 + Cl	-1.061	-1.037
CS(=O)(=O)c1ncon1 + ClCl → O=S(=O)(CCl)c1ncon1 + Cl	-0.939	-0.917
CS(=O)(=O)c1ncon1 + O[N+](=O)[O-] → CS(=O)(=O)c1noc([N+](=O)[O-])n1 + O	-0.552	-0.500
CS(=O)(=O)c1nnco1 + ClCl → O=S(=O)(CCl)c1nnco1 + Cl	-0.900	-0.872
CS(=O)(=O)c1nnco1 + O[N+](=O)[O-] → CS(=O)(=O)c1nnc([N+](=O)[O-])o1 + O	-0.561	-0.507
CS(=O)(=O)c1nnco1 + ClCl → CS(=O)(=O)c1nnc(Cl)o1 + Cl	-1.024	-0.999
CS(=O)(=O)c1nnno1 + ClCl → O=S(=O)(CCl)c1nnno1 + Cl	-0.881	-0.854
CS(=O)(=O)c1nnon1 + ClCl → O=S(=O)(CCl)c1nnon1 + Cl	-0.929	-0.906
CS(=O)(=O)c1nnsn1 + ClCl → O=S(=O)(CCl)c1nnsn1 + Cl	-0.961	-0.937
CSC(C)C1CCNC1 + C → CC + CSCC1CCNC1	0.191	0.134
CSC(C)C1CCNC1 + ClCl → CSC(CCl)C1CCNC1 + Cl	-1.234	-1.217
CSC(C)C1CCNC1 + ClCl → CSC(C)C1CCNC1Cl + Cl	-1.620	-1.601
CSC(C)C1CCNC1 + OO → CC(C1CCNC1)S(C)=O + O	-2.263	-2.199
CSC1(C#N)CCCC1 + ClCl → CSC1(C#N)CCC(Cl)C1 + Cl	-1.317	-1.265
CSC1(C#N)CCCC1 + O → CSC1(C(N)=O)CCCC1	-0.855	-0.340
CSC1(C#N)CCCC1 + OO → CS(=O)C1(C#N)CCCC1 + O	-2.307	-2.223
CSC1(C#N)CCCC1 + C → C#N + CSC1(C)CCCC1	0.359	0.352
CSC1(C(=O)O)CC1 + [H][H] → CCC(SC)C(=O)O	-1.473	-1.153
CSC1(C(=O)O)CC1 + OO → CS(=O)C1(C(=O)O)CC1 + O	-2.360	-2.274
CSC1(C(=O)O)CC1 + [H][H] → CSC(C)(C)C(=O)O	-1.554	-1.211
CSC1(C(=O)O)CC1 + ClCl → CSC1(C(=O)O)CC1Cl + Cl	-1.132	-1.099
CSC1(C(C)C)NC1C + C → CC + CCC1(SC)NC1C	0.141	0.078
CSC1(C(C)C)NC1C + ClCl → CSC1(C(C)C)NC1(C)Cl + Cl	-1.288	-1.253
CSC1(C(C)C)NC1C + ClCl → CC(C)C1(SCCl)NC1C + Cl	-1.104	-1.077
CSC1(C(C)C)NC1C + OO → CC(C)C1(S(C)=O)NC1C + O	-2.129	-2.049
CSC1(CN)CS1 + C → CN + CSC1(C)CS1	0.267	0.177
CSC1(CN)CS1 + OO → CSC1(CN)CS1=O + O	-2.157	-2.121
CSC1(CN)CS1 + ClCl → NCC1(SCCl)CS1 + Cl	-1.163	-1.125
CSC1(CN)CS1 + ClCl → CSC1(C(N)Cl)CS1 + Cl	-1.461	-1.419